Isomers of C10H13F2N7O2, calculated (isolated molecules, 298.15 K, from a machine-learned potential, ±0.3 kcal/mol)

isomer: enthalpy above the lowest of these (kcal/mol)
- OCC[C@H](C[C@H](Oc1nnn[nH]1)C(F)F)c1nccnn1: 0.0
- OCC[C@H](C[C@@H](Oc1nnn[nH]1)C(F)F)c1nccnn1: 2.8